Reaction enthalpies from bond strengths, computed (gas phase, 298.15 K, bond dissociation enthalpies in kcal/mol, from a machine-learned potential, ±0.5 kcal/mol)

O=Cc1cccc(F)n1 + ammonia, N → NF + 2-formylpyridine, O=Cc1ccccn1: ΔH 55.8 kcal/mol
  broken: F-C in O=Cc1cccc(F)n1 126.4, N-H in ammonia, N 107.2
  formed: F-N in NF 69.7, C-H in 2-formylpyridine, O=Cc1ccccn1 108.1

O=[N+]([O-])c1cccc(F)n1 + chloromethane, CCl → methane, C + O=[N+]([O-])c1cc(Cl)cc(F)n1: ΔH -3.1 kcal/mol
  broken: H-C in O=[N+]([O-])c1cccc(F)n1 114.0, C-Cl in chloromethane, CCl 83.6
  formed: H-C in methane, C 104.7, C-Cl in O=[N+]([O-])c1cc(Cl)cc(F)n1 96.0

O=[N+]([O-])c1cccc(S)n1 + hydrogen fluoride, F → O=[N+]([O-])c1cccc(F)n1 + hydrogen sulfide, S: ΔH 5.3 kcal/mol
  broken: C-S in O=[N+]([O-])c1cccc(S)n1 86.2, F-H in hydrogen fluoride, F 136.3
  formed: C-F in O=[N+]([O-])c1cccc(F)n1 126.3, S-H in hydrogen sulfide, S 90.9

OCc1cccc(C(F)(F)F)n1 + ammonia, N → Nc1cccc(C(F)(F)F)n1 + methanol, CO: ΔH 2.8 kcal/mol
  broken: C-C in OCc1cccc(C(F)(F)F)n1 98.3, N-H in ammonia, N 107.2
  formed: C-N in Nc1cccc(C(F)(F)F)n1 106.7, C-H in methanol, CO 96.0